Calculated conformers (isolated molecules, atoms numbered as in the SMILES, hydrogens last, from a machine-learned potential, ±0.004 eV)

O[C@@H](c1nncs1)[C@]12CCCC[C@@H]1SCCC2

conformer: shape | ΔE (eV)
- 1: H18-O1-C2-C3 -162°; O1-C2-C3-N4 -159°; O1-C2-C8-C9 178°; C2 on C8 axial; C17 on C8 equatorial; S14 on C13 equatorial; C2 on C8 axial; C9 on C8 equatorial; C12 on C13 equatorial | 0.000
- 2: H18-O1-C2-C3 -175°; O1-C2-C3-N4 95°; O1-C2-C8-C9 -174°; C2 on C8 axial; C17 on C8 equatorial; S14 on C13 equatorial; C2 on C8 axial; C9 on C8 equatorial; C12 on C13 equatorial | 0.159
- 3: H18-O1-C2-C3 -30°; O1-C2-C3-N4 34°; O1-C2-C8-C9 -52°; C2 on C8 axial; C17 on C8 equatorial; S14 on C13 equatorial; C2 on C8 axial; C9 on C8 equatorial; C12 on C13 equatorial; hydrogen bond O1-H···N4 2.18 Å | 0.165
- 4: H18-O1-C2-C3 64°; O1-C2-C3-N4 -152°; O1-C2-C8-C9 -80°; C2 on C8 axial; C17 on C8 equatorial; S14 on C13 equatorial; C2 on C8 axial; C9 on C8 equatorial; C12 on C13 equatorial | 0.229
- 5: H18-O1-C2-C3 -156°; O1-C2-C3-N4 -155°; O1-C2-C8-C9 173° | 0.254

O[C@@H](c1nncs1)[C@]12CCCC[C@H]1SCCC2

- 1: H18-O1-C2-C3 -29°; O1-C2-C3-N4 30°; O1-C2-C8-C9 -57°; C2 on C8 equatorial; C17 on C8 axial; S14 on C13 equatorial; C2 on C8 axial; C9 on C8 equatorial; C12 on C13 axial; hydrogen bond O1-H···N4 2.17 Å | 0.000
- 2: H18-O1-C2-C3 -166°; O1-C2-C3-N4 -150°; O1-C2-C8-C9 -179°; C2 on C8 equatorial; C17 on C8 axial; S14 on C13 equatorial; C2 on C8 axial; C9 on C8 equatorial; C12 on C13 axial | 0.055
- 3: H18-O1-C2-C3 -9°; O1-C2-C3-N4 13°; O1-C2-C8-C9 170°; C2 on C8 axial; C17 on C8 equatorial; S14 on C13 axial; C2 on C8 equatorial; C9 on C8 axial; C12 on C13 equatorial; hydrogen bond O1-H···N4 2.02 Å | 0.072
- 4: H18-O1-C2-C3 78°; O1-C2-C3-N4 -166°; O1-C2-C8-C9 -69°; C2 on C8 equatorial; C17 on C8 axial; S14 on C13 equatorial; C2 on C8 axial; C9 on C8 equatorial; C12 on C13 axial | 0.081
- 5: H18-O1-C2-C3 -80°; O1-C2-C3-N4 -179°; O1-C2-C8-C9 -73°; C2 on C8 equatorial; C17 on C8 axial; S14 on C13 equatorial; C2 on C8 axial; C9 on C8 equatorial; C12 on C13 axial | 0.114

O[C@@H](c1nncs1)[C@@H]1CC[C@H](NCn2cccn2)S1

- 1: H20-O1-C2-C3 -82°; O1-C2-C3-N4 176°; O1-C2-C8-C9 49°; C10-C11-N12-C13 179°; C11-N12-C13-N14 -53°; hydrogen bond O1-H···N12 1.83 Å | 0.000
- 2: H20-O1-C2-C3 -116°; O1-C2-C3-N4 179°; O1-C2-C8-C9 56°; C10-C11-N12-C13 175°; C11-N12-C13-N14 -179°; hydrogen bond O1-H···N12 1.84 Å | 0.056
- 3: H20-O1-C2-C3 -76°; O1-C2-C3-N4 169°; O1-C2-C8-C9 65°; C10-C11-N12-C13 90°; C11-N12-C13-N14 -58° | 0.146
- 4: H20-O1-C2-C3 -105°; O1-C2-C3-N4 174°; O1-C2-C8-C9 57°; C10-C11-N12-C13 155°; C11-N12-C13-N14 67°; hydrogen bond O1-H···N12 1.93 Å | 0.149
- 5: H20-O1-C2-C3 -17°; O1-C2-C3-N4 18°; O1-C2-C8-C9 -66°; C10-C11-N12-C13 79°; C11-N12-C13-N14 58°; hydrogen bond O1-H···N4 2.07 Å | 0.209

O[C@@H](c1nncs1)[C@H]1CC[C@@H](NCn2cccn2)S1

- 1: H20-O1-C2-C3 155°; O1-C2-C3-N4 170°; O1-C2-C8-C9 -54°; C10-C11-N12-C13 -172°; C11-N12-C13-N14 -62°; hydrogen bond O1-H···N18 1.85 Å; hydrogen bond N12-H···O1 2.23 Å | 0.000
- 2: H20-O1-C2-C3 -75°; O1-C2-C3-N4 163°; O1-C2-C8-C9 170°; C10-C11-N12-C13 -165°; C11-N12-C13-N14 -60°; hydrogen bond N12-H···N4 2.17 Å | 0.161
- 3: H20-O1-C2-C3 -5°; O1-C2-C3-N4 7°; O1-C2-C8-C9 53°; C10-C11-N12-C13 -175°; C11-N12-C13-N14 -71°; hydrogen bond O1-H···N4 2.01 Å | 0.236
- 4: H20-O1-C2-C3 -36°; O1-C2-C3-N4 30°; O1-C2-C8-C9 175°; C10-C11-N12-C13 180°; C11-N12-C13-N14 53°; hydrogen bond O1-H···N4 2.22 Å | 0.250

O[C@@H](c1nncs1)[C@H]1CC[C@H](NCn2cccn2)S1

- 1: H20-O1-C2-C3 -13°; O1-C2-C3-N4 14°; O1-C2-C8-C9 56°; C10-C11-N12-C13 83°; C11-N12-C13-N14 -58°; hydrogen bond O1-H···N4 2.04 Å | 0.000
- 2: H20-O1-C2-C3 -169°; O1-C2-C3-N4 -177°; O1-C2-C8-C9 -60°; C10-C11-N12-C13 64°; C11-N12-C13-N14 66° | 0.053
- 3: H20-O1-C2-C3 -11°; O1-C2-C3-N4 12°; O1-C2-C8-C9 57°; C10-C11-N12-C13 178°; C11-N12-C13-N14 -177°; hydrogen bond O1-H···N4 2.01 Å | 0.072
- 4: H20-O1-C2-C3 -41°; O1-C2-C3-N4 33°; O1-C2-C8-C9 -173°; C10-C11-N12-C13 84°; C11-N12-C13-N14 57° | 0.117
- 5: H20-O1-C2-C3 -55°; O1-C2-C3-N4 -101°; O1-C2-C8-C9 60°; C10-C11-N12-C13 169°; C11-N12-C13-N14 68° | 0.119

O[C@@H](c1nnn[nH]1)[C@H]1CCc2cccnc2C1

- 1: H18-O1-C2-C3 -18°; O1-C2-C3-N4 17°; O1-C2-C8-C9 64°; hydrogen bond O1-H···N4 2.14 Å; hydrogen bond N7-H···N15 2.02 Å | 0.000
- 2: H18-O1-C2-C3 170°; O1-C2-C3-N4 174°; O1-C2-C8-C9 -57° | 0.072
- 3: H18-O1-C2-C3 59°; O1-C2-C3-N4 -111°; O1-C2-C8-C9 172°; hydrogen bond N7-H···N15 2.09 Å | 0.077
- 4: H18-O1-C2-C3 176°; O1-C2-C3-N4 176°; O1-C2-C8-C9 -63° | 0.081
- 5: H18-O1-C2-C3 -173°; O1-C2-C3-N4 -169°; O1-C2-C8-C9 174° | 0.100